Bonds broken and formed, computed (gas phase, 298.15 K, bond dissociation enthalpies in kcal/mol, ±0.5 kcal/mol):

CS(=O)(=O)CC=CCC=[N+]=[N-] + Br → [N-]=[N+]=CBr + CC=CCS(C)(=O)=O; broken C-C in CS(=O)(=O)CC=CCC=[N+]=[N-] 71.6, Br-H in Br 87.2; formed C-Br in [N-]=[N+]=CBr 60.0, C-H in CC=CCS(C)(=O)=O 87.3; ΔH 158.8 - 147.3 = 11.5 kcal/mol